# Geometry and vibrations, calculated (isolated molecules, Å, at the energy minimum)

## CN[C@]1(C)SSC[C@]1(CCO)NC/N=N\c1cnn[nH]1, C10H19N7OS2

39
C10H19N7OS2
N 0.1823 -0.2885 -0.4284
S 2.4965 1.7459 -0.6422
N 1.0519 -2.5345 -0.0397
H 0.7217 -1.5995 -1.9295
H -0.2329 1.6802 -1.3859
H 1.7505 2.6142 2.1094
C -0.5758 -4.0583 -2.6529
S 3.3107 0.6166 0.8828
H 1.4252 3.9191 0.9867
H 0.1849 -4.6433 -3.1346
C 1.0377 2.9804 1.3738
N -2.5030 -3.0753 -2.4414
H -3.0583 -0.5593 0.9815
H -0.4394 1.0799 2.5936
C -0.7220 0.6026 1.6560
C 0.5161 0.5313 0.7409
H 2.0708 -0.9781 -0.9515
H -0.1248 4.5004 -0.5654
C 1.0417 -1.3250 -0.9241
H 1.7329 -1.0862 1.5490
H -2.1600 -2.3614 -0.5327
O -2.3003 -1.1471 0.9495
C 0.0402 3.7112 -1.2956
C 0.8638 1.9789 0.2418
H -0.7826 -0.5781 -0.4131
N -1.7778 -2.8664 -1.3253
H 1.0344 3.8510 -1.7337
N 0.3189 -3.5069 -0.3017
C -1.3716 -0.7407 1.9679
N -0.1442 2.4026 -0.6813
N -1.7724 -3.7851 -3.2468
H 0.0801 3.1736 1.8570
H 1.6530 0.3609 2.5680
H -1.8920 -0.6957 2.9247
H -1.4627 1.2511 1.1800
H -0.6359 -1.5415 2.0235
C -0.5699 -3.4564 -1.4215
C 1.7137 0.0004 1.5430
H -0.7016 3.8270 -2.0817

Vibrational wavenumbers, cm⁻¹: 38, 45, 67, 71, 78, 95, 106, 132, 141, 154, 177, 178, 197, 214, 252, 259, 282, 298, 307, 312, 338, 357, 365, 383, 406, 417, 474, 488, 503, 534, 545, 574, 620, 626, 654, 661, 688, 744, 762, 779, 798, 839, 847, 863, 871, 911, 926, 953, 979, 992, 1008, 1051, 1058, 1072, 1082, 1093, 1097, 1108, 1117, 1130, 1162, 1163, 1182, 1220, 1227, 1234, 1262, 1273, 1286, 1298, 1314, 1332, 1362, 1378, 1385, 1399, 1410, 1424, 1457, 1464, 1479, 1485, 1491, 1498, 1501, 1508, 1516, 1516, 1529, 1552, 1580, 1586, 2998, 3037, 3050, 3056, 3063, 3070, 3095, 3102, 3115, 3131, 3135, 3136, 3144, 3144, 3287, 3497, 3516, 3589, 3836
Zero-point energy: 8.653 eV
Entropy at 298.15 K (vibrations below 60 cm^-1 counted as 60): 616.0 J/(mol K)
Rotational constants (GHz): 0.479, 0.188, 0.179

## CN[C@]1(C)SSC[C@@]1(CCO)NC/N=N/c1cnn[nH]1, C10H19N7OS2

39
C10H19N7OS2
N -4.0262 2.6820 3.7708
H -1.8592 2.1734 6.0503
H 2.9233 0.1019 -1.6993
N -3.1500 1.9036 3.1306
C 1.8412 -2.3588 -3.2653
H 0.7802 -0.4719 2.9287
C 2.7697 -0.7508 -1.0367
S 1.1428 -2.7517 -0.1120
H 1.1945 1.6754 -0.9493
H 2.9818 -0.4608 -0.0122
H -1.5525 -0.7093 -1.4453
H -0.4162 2.4169 -2.7018
C -2.1203 1.5633 3.9385
C -0.1350 1.3723 -2.5737
H 2.0503 -3.2792 -2.7140
H -1.0139 0.7735 -2.8402
N 0.7824 0.0156 0.9130
H -1.6939 -0.5181 0.3048
N -1.0745 0.3535 2.4121
H -0.2527 -1.4890 1.9039
C 0.3159 -0.2263 -0.4584
N 0.9585 -1.4557 -2.5241
C 0.1039 -0.4740 2.0730
N -1.0284 0.7645 3.5925
C 0.2326 1.1784 -1.1066
H 1.0545 0.9788 1.0362
H 2.7792 -1.8598 -3.4962
N -3.5836 2.8537 4.9886
S -0.9149 -2.7278 -0.3508
H 0.0263 -1.8560 -2.5366
H -3.2947 1.6379 2.1724
C -2.4122 2.1805 5.1297
H 1.0852 0.1786 -3.3867
C 1.3292 -1.2161 -1.1434
H 1.3557 -2.6121 -4.2044
C -1.0637 -0.9020 -0.4924
O 0.9273 1.1350 -3.4661
H 3.4605 -1.5402 -1.3246
H -0.5035 1.7207 -0.5049

Vibrational wavenumbers, cm⁻¹: 18, 30, 36, 81, 88, 102, 117, 134, 145, 171, 175, 206, 214, 227, 229, 249, 269, 311, 332, 341, 355, 362, 371, 422, 428, 440, 470, 474, 519, 528, 541, 573, 611, 631, 640, 693, 727, 728, 745, 771, 798, 844, 859, 866, 901, 911, 934, 974, 982, 1014, 1022, 1063, 1072, 1079, 1086, 1098, 1111, 1126, 1135, 1137, 1166, 1173, 1182, 1214, 1221, 1242, 1253, 1260, 1279, 1313, 1316, 1319, 1364, 1378, 1382, 1404, 1411, 1454, 1463, 1467, 1488, 1492, 1497, 1500, 1508, 1513, 1513, 1519, 1530, 1541, 1550, 1594, 2995, 3014, 3020, 3048, 3053, 3064, 3080, 3088, 3108, 3120, 3126, 3140, 3142, 3159, 3287, 3487, 3565, 3569, 3664
Zero-point energy: 8.663 eV
Entropy at 298.15 K (vibrations below 60 cm^-1 counted as 60): 610.0 J/(mol K)
Rotational constants (GHz): 0.567, 0.141, 0.129

## CC(C)[C@H](C=O)CCl, C6H11ClO

19
C6H11ClO
H -2.2696 0.2942 -1.7606
C -0.9113 0.1386 -0.0920
O -1.4751 -2.0770 -0.8344
H -0.5925 0.0616 -2.2375
C 0.5309 0.4767 0.3435
C 0.7461 0.2186 1.8320
H 0.7411 -0.8466 2.0649
Cl -1.0719 2.3078 -1.7476
H 1.5077 -0.0074 -1.5462
H -1.5852 0.6680 0.5910
C -1.2428 0.5446 -1.5167
C -1.1980 -1.3334 0.0772
H 2.5758 0.0098 -0.1510
H 1.7134 0.6122 2.1417
H -0.0218 0.7025 2.4361
C 1.5753 -0.2582 -0.4889
H -1.1407 -1.7193 1.1087
H 1.4712 -1.3404 -0.3918
H 0.6474 1.5478 0.1713

Vibrational wavenumbers, cm⁻¹: 18, 74, 105, 169, 223, 226, 259, 283, 300, 379, 465, 500, 630, 729, 830, 882, 913, 935, 970, 986, 1012, 1110, 1129, 1150, 1213, 1228, 1268, 1313, 1344, 1380, 1398, 1411, 1424, 1431, 1491, 1494, 1507, 1517, 1520, 1767, 2950, 3021, 3034, 3035, 3061, 3106, 3110, 3113, 3116, 3122, 3173
Zero-point energy: 4.390 eV
Entropy at 298.15 K (vibrations below 60 cm^-1 counted as 60): 406.9 J/(mol K)
Rotational constants (GHz): 1.916, 1.227, 0.915

## NCOC(=O)NCC(=O)O, C4H8N2O4

18
C4H8N2O4
H 1.6997 -0.2149 2.1099
O 1.4384 0.4661 -0.2935
H 0.1752 0.6506 -2.5119
N -0.1646 0.1458 1.2946
H 0.2619 -3.3876 0.5116
H -1.9170 2.6786 -2.2894
N -1.4454 1.9095 -2.7411
H -1.1565 0.0077 1.3712
H -2.1087 1.1638 -2.8892
C 0.8637 -2.1015 1.7126
H 0.3862 2.2862 -1.8643
C 0.2839 0.5267 0.0617
C -0.3198 1.4731 -2.0049
O 0.0648 -2.4595 0.6913
C 0.7032 -0.6488 2.1171
O -0.7250 1.0029 -0.6837
H 0.3463 -0.6384 3.1450
O 1.6139 -2.8602 2.2631

Vibrational wavenumbers, cm⁻¹: 26, 39, 54, 84, 125, 166, 288, 308, 360, 392, 453, 495, 516, 570, 629, 666, 743, 795, 814, 853, 935, 948, 963, 1076, 1189, 1191, 1198, 1263, 1268, 1316, 1376, 1389, 1391, 1423, 1454, 1522, 1556, 1681, 1790, 1825, 3091, 3098, 3147, 3158, 3538, 3628, 3648, 3770
Zero-point energy: 3.856 eV
Entropy at 298.15 K (vibrations below 60 cm^-1 counted as 60): 432.7 J/(mol K)
Rotational constants (GHz): 3.550, 0.594, 0.576

## C=Cc1cncc(NC(=O)N[C@H]2COC[C@H]3CC[C@@H]32)c1, C15H19N3O2

39
C15H19N3O2
N -0.6010 -0.4593 1.7980
C -0.8500 -1.3842 3.9855
H 1.6540 -1.9913 1.8043
H 0.8946 -3.4391 5.7797
C -0.1068 -1.3024 2.8004
C 0.6261 -2.8365 4.9208
C 1.0644 -2.0406 2.7037
H 3.3140 -3.3663 1.7919
N -0.5007 -2.1277 5.0257
H -1.7463 -0.3418 -2.5569
O -0.2862 0.1932 -3.9273
H 2.8643 -4.1733 4.7169
C -1.0450 2.1697 -2.0921
N -0.8517 0.5495 -0.2549
H -0.6377 4.7300 -3.7960
H -2.1209 1.9557 -2.1426
C -0.9273 1.3586 -4.4482
H -2.2111 3.9435 -3.5188
C 1.4407 -2.8345 3.7899
H -1.7682 -0.8131 4.0854
C -0.3500 0.9480 -1.5601
C 2.6514 -3.6629 3.7845
H -1.4495 1.2079 0.2136
C -1.1425 3.9006 -3.3081
H -1.5797 4.1348 -1.0752
H -1.4886 -0.0332 1.9987
C -0.6666 -0.1466 -2.6027
C -0.8936 3.6755 -1.7834
H 0.7306 1.0970 -1.5115
C -0.1082 -0.3084 0.5183
O 0.8758 -0.8838 0.0940
H 4.3459 -4.4750 2.8434
C -0.5734 2.4800 -3.5079
H -0.5424 1.4797 -5.4583
H 0.5175 2.5574 -3.4873
H -0.1301 -1.0592 -2.3584
C 3.4782 -3.8396 2.7500
H -2.0132 1.2080 -4.4936
H 0.1331 3.9298 -1.5215

Vibrational wavenumbers, cm⁻¹: 15, 24, 47, 54, 64, 72, 111, 177, 188, 202, 216, 224, 237, 270, 283, 310, 348, 362, 416, 430, 442, 453, 453, 474, 514, 532, 546, 573, 631, 673, 685, 740, 758, 768, 779, 825, 837, 890, 915, 928, 934, 942, 943, 946, 956, 974, 991, 1017, 1028, 1037, 1046, 1067, 1080, 1095, 1127, 1156, 1164, 1172, 1180, 1201, 1206, 1211, 1219, 1233, 1244, 1263, 1277, 1281, 1299, 1304, 1308, 1337, 1339, 1346, 1352, 1360, 1394, 1420, 1438, 1445, 1470, 1490, 1495, 1501, 1510, 1512, 1520, 1572, 1625, 1642, 1682, 1764, 2980, 2986, 2992, 3036, 3060, 3064, 3065, 3111, 3123, 3134, 3135, 3136, 3152, 3160, 3170, 3246, 3254, 3623, 3634
Zero-point energy: 8.905 eV
Entropy at 298.15 K (vibrations below 60 cm^-1 counted as 60): 578.1 J/(mol K)
Rotational constants (GHz): 0.844, 0.128, 0.117